Reaction energies (calculated, gas phase, 298.15 K, machine-learned potential, ±0.02 eV):

{"reaction": "CC(C)C(C)CC1CC1 + [H][H] ⇌ CC(C)CC(C)C(C)C", "type": "opening of the three-membered ring with hydrogen", "delta_h_ev": -1.621, "delta_g_ev": -1.263, "log10_k": 21.4}
{"reaction": "CC(C)C(C)CCc1ccccc1 + ClCl ⇌ CC(C)C(C)(Cl)CCc1ccccc1 + Cl", "type": "chlorination of a saturated carbon", "delta_h_ev": -1.463, "delta_g_ev": -1.411, "log10_k": 23.9}
{"reaction": "CC(C)C(C)CF + ClCl ⇌ CC(C)C(C)(Cl)CF + Cl", "type": "chlorination of a saturated carbon", "delta_h_ev": -1.419, "delta_g_ev": -1.376, "log10_k": 23.3}
{"reaction": "CC(C)C(C)CS + C ⇌ CCC(C)C + CCS", "type": "exchange of groups with methane", "delta_h_ev": 0.144, "delta_g_ev": 0.029, "log10_k": -0.5}